Distorted molecules: calculated forces (eV/Å, ±0.009) and positions (Å); atoms in the order of the SMILES, hydrogens last

C#CCCC(=O)OCc1ccc(OC)cc1

Energy above the relaxed shape: 0.564 eV

Forces:
C1 0.020 -0.043 0.004
C2 -1.249 -0.390 -0.601
C3 8.367 -2.801 3.564
C4 -1.190 0.555 -0.031
C5 0.075 -0.020 -0.079
O6 -0.013 0.005 -0.010
O7 0.007 -0.059 -0.038
C8 0.010 -0.014 -0.006
C9 0.030 -0.013 0.011
C10 -0.016 -0.004 -0.018
C11 0.025 -0.005 0.020
C12 -0.039 0.014 -0.015
O13 0.003 -0.004 0.034
C14 -0.003 -0.044 -0.011
C15 -0.005 0.013 -0.038
C16 -0.025 0.001 0.045
H17 0.045 -0.046 0.020
H18 -5.471 1.878 -2.114
H19 -0.500 0.836 -0.963
H20 0.056 -0.073 -0.074
H21 -0.156 0.172 0.328
H22 -0.005 0.002 0.001
H23 -0.006 0.002 -0.003
H24 0.011 0.003 0.000
H25 -0.002 -0.001 -0.005
H26 0.017 0.018 0.001
H27 -0.004 0.008 -0.007
H28 -0.006 0.015 0.002
H29 0.008 -0.008 0.003
H30 0.011 0.003 -0.019

Positions:
C1 2.079 3.756 4.716
C2 1.430 2.817 4.327
C3 0.559 1.709 3.783
C4 1.431 0.958 2.710
C5 0.655 -0.209 2.163
O6 -0.474 -0.496 2.474
O7 1.389 -0.892 1.273
C8 0.715 -1.991 0.613
C9 -0.070 -1.521 -0.571
C10 0.560 -1.324 -1.794
C11 -0.141 -0.863 -2.907
C12 -1.503 -0.600 -2.790
O13 -2.286 -0.152 -3.806
C14 -1.655 0.070 -5.052
C15 -2.149 -0.797 -1.568
C16 -1.438 -1.251 -0.473
H17 2.643 4.585 5.064
H18 -0.297 1.997 3.462
H19 0.481 0.975 4.642
H20 1.631 1.641 1.884
H21 2.401 0.604 3.055
H22 1.525 -2.649 0.309
H23 0.081 -2.496 1.337
H24 1.617 -1.532 -1.889
H25 0.379 -0.722 -3.841
H26 -0.876 0.829 -4.970
H27 -2.433 0.420 -5.722
H28 -1.224 -0.852 -5.446
H29 -3.207 -0.584 -1.503
H30 -1.937 -1.387 0.477

O=C(/C=C\[C@@H](O)C1CC1)c1ccccc1

Energy above the relaxed shape: 0.692 eV

Forces:
O1 0.460 -0.630 -0.198
C2 -2.029 1.516 -0.094
C3 2.900 -1.510 4.887
C4 -2.803 1.721 -5.197
C5 0.968 -0.048 0.601
O6 0.572 -0.632 0.459
C7 1.158 2.056 1.091
C8 -1.036 -3.865 2.246
C9 -0.672 -0.852 0.030
C10 1.033 -0.763 0.317
C11 -1.890 1.243 -1.637
C12 1.458 1.328 2.638
C13 -0.006 -1.143 -0.827
C14 -0.133 0.945 0.215
C15 -0.488 0.488 -0.080
H16 0.270 -0.386 -0.594
H17 0.233 -0.324 0.347
H18 -0.563 -0.327 -0.196
H19 -0.434 0.579 -0.518
H20 -0.383 -0.823 0.121
H21 -0.131 1.356 -0.283
H22 0.686 1.645 -2.438
H23 0.360 0.591 -0.512
H24 -0.132 0.156 0.065
H25 0.366 -0.760 0.083
H26 -0.271 -1.028 -0.836
H27 -0.154 0.080 -0.141
H28 0.380 -0.661 0.238
H29 0.281 0.050 0.213

Positions:
O1 0.346 -1.570 -0.010
C2 0.347 -0.660 0.792
C3 -0.748 0.425 0.674
C4 -1.313 0.725 -0.417
C5 -1.042 0.149 -1.817
O6 -1.625 -1.131 -1.937
C7 -1.573 1.015 -2.924
C8 -1.833 0.499 -4.270
C9 -2.980 0.904 -3.348
C10 1.282 -0.575 1.916
C11 1.510 0.588 2.643
C12 2.439 0.652 3.618
C13 3.171 -0.463 3.990
C14 2.977 -1.658 3.254
C15 2.054 -1.715 2.220
H16 -1.044 0.936 1.609
H17 -2.089 1.503 -0.458
H18 0.070 0.121 -1.904
H19 -1.111 -1.708 -1.328
H20 -1.145 2.044 -2.896
H21 -1.700 -0.614 -4.344
H22 -1.672 1.077 -5.079
H23 -3.559 0.095 -2.870
H24 -3.517 1.795 -3.614
H25 0.946 1.512 2.405
H26 2.601 1.600 4.202
H27 3.899 -0.439 4.793
H28 3.565 -2.511 3.480
H29 1.856 -2.604 1.627